Bond lengths and angles, computed (gas phase, atoms numbered as in the SMILES, hydrogens last)

COC(=O)[C@H]1CNC[C@H]1/C=N/O:

| bond | length (Å) |
| --- | --- |
| C1-O2 | 1.434 |
| O2-C3 | 1.338 |
| C3=O4 | 1.209 |
| C3-C5 | 1.507 |
| C5-C6 | 1.537 |
| C6-N7 | 1.457 |
| N7-C8 | 1.461 |
| C8-C9 | 1.562 |
| C9-C10 | 1.490 |
| C10=N11 | 1.273 |
| N11-O12 | 1.404 |
| C9-C5 | 1.557 |

| angle | value (degrees) |
| --- | --- |
| C1-O2-C3 | 114.8 |
| O2-C3-O4 | 123.2 |
| O2-C3-C5 | 111.6 |
| O4-C3-C5 | 125.1 |
| C3-C5-C6 | 110.7 |
| C3-C5-C9 | 111.1 |
| C6-C5-C9 | 102.2 |
| C5-C6-N7 | 106.1 |
| C6-N7-C8 | 104.7 |
| N7-C8-C9 | 108.2 |
| C8-C9-C10 | 112.4 |
| C8-C9-C5 | 103.7 |
| C10-C9-C5 | 114.6 |
| C9-C10-N11 | 119.6 |

COC(=O)[C@H]1CNC[C@H]1/C=N\O:

| bond | length (Å) |
| --- | --- |
| C1-O2 | 1.433 |
| O2-C3 | 1.339 |
| C3=O4 | 1.208 |
| C3-C5 | 1.505 |
| C5-C6 | 1.558 |
| C6-N7 | 1.463 |
| N7-C8 | 1.458 |
| C8-C9 | 1.533 |
| C9-C10 | 1.495 |
| C10=N11 | 1.277 |
| N11-O12 | 1.406 |
| C9-C5 | 1.559 |

| angle | value (degrees) |
| --- | --- |
| C1-O2-C3 | 114.3 |
| O2-C3-O4 | 123.5 |
| O2-C3-C5 | 112.5 |
| O4-C3-C5 | 124.1 |
| C3-C5-C6 | 110.6 |
| C3-C5-C9 | 111.2 |
| C6-C5-C9 | 103.3 |
| C5-C6-N7 | 107.9 |
| C6-N7-C8 | 103.8 |
| N7-C8-C9 | 105.5 |
| C8-C9-C10 | 114.3 |
| C8-C9-C5 | 103.2 |
| C10-C9-C5 | 115.2 |
| C9-C10-N11 | 125.9 |